Calculated bonds broken and formed (gas phase, 298.15 K, bond dissociation enthalpies in kJ/mol, ±2 kJ/mol)

CN1CCCCC1Cl + Cl -> ClCl + CN1CCCCC1: ΔH 154.2 kJ/mol
  broken: Cl-C in CN1CCCCC1Cl 350.4, Cl-H in Cl 431.1
  formed: Cl-Cl in ClCl 242.0, C-H in CN1CCCCC1 385.3